Deprotonation enthalpies (calculated, isolated molecules, 298.15 K, ±0.5 kcal/mol):

O=C1OC(F)CC1c1ccccc1

ion formed: atom; deprotonation enthalpy (kcal/mol)
O=C1OC(F)C[C-]1c1ccccc1: C; 342.1

O=C1OC(O)CC1CO

O=C1OC(O)C[C-]1CO: C; 357.3

O=C1OC(O)CC1F

O=C1OC(O)C[C-]1F: C; 362.5

O=C1OC(O)CC1[N+](=O)[O-]

O=C1OC(O)C[C-]1[N+](=O)[O-]: C; 330.6

O=C1OC(S)CC1Br

O=C1OC([S-])CC1Br: S; 331.1
O=C1OC(S)C[C-]1Br: C; 352.7

O=C1OC(S)CC1C1CC1

O=C1OC([S-])CC1C1CC1: S; 337.3
O=C1OC(S)C[C-]1C1CC1: C; 358.8